Enthalpies of isomers of C12H11NO, calculated (gas phase, 298.15 K, ±0.2 kcal/mol)

| isomer | relative enthalpy (kcal/mol) |
| --- | --- |
| C(=C\c1ccncc1)/Cc1ccco1 | 0.0 |
| C(=C/c1ccncc1)/Cc1ccco1 | 1.2 |